**Conformers, calculated (isolated molecules, atoms numbered as in the SMILES, hydrogens last, from a machine-learned potential, ±0.4 kJ/mol)**

COC[Si@@](CC(N)=O)(c1nn[nH]n1)[C@H](C#N)C(N)=O:

conformer: shape | ΔE (kJ/mol)
- 1: C1-O2-C3-Si4 -179°; O2-C3-Si4-C5 -52°; C3-Si4-C5-C6 -164°; Si4-C5-C6-N7 -88°; C5-C6-N7-H27 168°; hydrogen bond N7-H···N10 2.21 Å; hydrogen bond N18-H···O8 1.90 Å | 0.00
- 2: C1-O2-C3-Si4 -152°; O2-C3-Si4-C5 76°; C3-Si4-C5-C6 -42°; Si4-C5-C6-N7 -90°; C5-C6-N7-H27 9°; hydrogen bond N7-H···O19 2.00 Å; hydrogen bond N18-H···N10 2.28 Å | 1.24
- 3: C1-O2-C3-Si4 179°; O2-C3-Si4-C5 57°; C3-Si4-C5-C6 151°; Si4-C5-C6-N7 101°; C5-C6-N7-H27 -12°; hydrogen bond N7-H···O19 2.09 Å; hydrogen bond N18-H···N10 2.20 Å | 8.77
- 4: C1-O2-C3-Si4 174°; O2-C3-Si4-C5 67°; C3-Si4-C5-C6 76°; Si4-C5-C6-N7 141°; C5-C6-N7-H27 -11° | 20.70
- 5: C1-O2-C3-Si4 -156°; O2-C3-Si4-C5 68°; C3-Si4-C5-C6 41°; Si4-C5-C6-N7 83°; C5-C6-N7-H27 -11°; hydrogen bond N7-H···N13 2.27 Å | 20.94

NC(=O)NC(N)=S:

- 1: H8-N1-C2-O3 -160°; N1-C2-N4-C5 179°; C2-N4-C5-N6 1°; N4-C5-N6-H11 -2°; hydrogen bond N6-H···O3 1.89 Å | 0.00
- 2: H8-N1-C2-O3 178°; N1-C2-N4-C5 1°; C2-N4-C5-N6 -180°; N4-C5-N6-H11 10° | 13.67
- 3: H8-N1-C2-O3 -147°; N1-C2-N4-C5 14°; C2-N4-C5-N6 9°; N4-C5-N6-H11 26° | 25.59